Conformers of COCOCOCc1ccc(F)cc1 (computed, gas phase, atoms numbered as in the SMILES, hydrogens last, ±0.4 kJ/mol)

conformer: shape, relative energy (kJ/mol)
1: C1-O2-C3-O4 -67°; O2-C3-O4-C5 -70°; C3-O4-C5-O6 -71°; O4-C5-O6-C7 -67°; C5-O6-C7-C8 -177°, 0.0
2: C1-O2-C3-O4 -67°; O2-C3-O4-C5 -70°; C3-O4-C5-O6 -73°; O4-C5-O6-C7 -69°; C5-O6-C7-C8 178°, 0.7
3: C1-O2-C3-O4 -65°; O2-C3-O4-C5 -64°; C3-O4-C5-O6 90°; O4-C5-O6-C7 69°; C5-O6-C7-C8 -172°, 4.1
4: C1-O2-C3-O4 66°; O2-C3-O4-C5 66°; C3-O4-C5-O6 155°; O4-C5-O6-C7 -60°; C5-O6-C7-C8 -57°, 4.9
5: C1-O2-C3-O4 -69°; O2-C3-O4-C5 -170°; C3-O4-C5-O6 -71°; O4-C5-O6-C7 -66°; C5-O6-C7-C8 93°, 6.7